Calculated heats of reaction (gas phase, 298.15 K, machine-learned potential, ±0.7 kcal/mol):

reaction                                                                                  type                                heat of reaction (kcal/mol)  ΔG (kcal/mol)  log10 K
CN(C)N1CCCO1 + chlorine, ClCl = CN(C)N1OCCC1Cl + hydrogen chloride, Cl                    chlorination of a saturated carbon  -30.0                        -29.8          21.8
CC(=O)OCc1cccc(C#N)c1 + chlorine, ClCl = N#Cc1cccc(COC(=O)CCl)c1 + hydrogen chloride, Cl  chlorination of a saturated carbon  -22.7                        -21.6          15.8